Tautomers, calculated (gas phase, 298.15 K, ±0.4 kcal/mol)

tautomer A	tautomer B	ΔH (A to B) (kcal/mol)	ΔG (A to B) (kcal/mol)
O=CCOC(=O)NCS	O=CCOC(O)=NCS	19.6	19.5
O=CCOC(=O)NCS	O=C(NCS)OC=CO	6.9	6.6
O=CCOC(=O)NCS	OC=COC(O)=NCS	25.9	26.5
CC(=O)CCOC(=O)O	C=C(O)CCOC(=O)O	11.4	12.4
CC(=O)CCOC(=O)O	CC(O)=CCOC(=O)O	10.3	11.1
CC(=O)COC(=O)O	CC(O)=COC(=O)O	8.4	8.7
CC(=O)COC(=O)O	C=C(O)COC(=O)O	9.5	10.7
CC(=O)OCOC(=O)O	C=C(O)OCOC(=O)O	25.0	26.6
O=C(O)OC[N+](=O)[O-]	O=C(O)OC=[N+]([O-])O	17.3	16.8
COC(=O)OCC(C)=O	C=C(O)COC(=O)OC	12.0	13.2
COC(=O)OCC(C)=O	COC(=O)OC=C(C)O	8.4	8.6
CC(=O)COC=O	CC(O)=COC=O	8.5	8.9
CC(=O)COC=O	C=C(O)COC=O	9.8	11.0
CC(=O)NCOC=O	C=C(O)NCOC=O	24.0	24.7
CC(=O)NCOC=O	CC(O)=NCOC=O	13.2	14.6
COC(=O)COC=O	COC(O)=COC=O	26.5	26.6
NC(=O)COC=O	NC(O)=COC=O	24.2	24.5
NC(=O)COC=O	N=C(O)COC=O	11.8	12.3
O=COCC(=O)O	O=COC=C(O)O	25.7	24.7
O=COC[N+](=O)[O-]	O=COC=[N+]([O-])O	16.5	16.0